**Conformers of NC[C@@]12CCC[C@@]13C[C@H](CCc1ncc[nH]1)C[C@@H]3N[C@@H](NO)C2 (calculated, isolated molecules, atoms numbered as in the SMILES, hydrogens last, ±0.1 kcal/mol)**

{"conformer": "1", "shape": "H24-N1-C2-C3 168°; N1-C2-C3-C4 166°; C8-C9-C10-C11 66°; C9-C10-C11-C12 -74°; C10-C11-C12-N13 -56°; C2 on C3 axial; C4 on C3 equatorial; C6 on C7 axial; C8 on C7 equatorial; C17 on C18 equatorial; N21 on C20 axial; hydrogen bond O22-H···N1 1.92 Å", "delta_e_kcal_per_mol": 0.00}
{"conformer": "2", "shape": "H24-N1-C2-C3 -102°; N1-C2-C3-C4 -180°; C8-C9-C10-C11 178°; C9-C10-C11-C12 180°; C10-C11-C12-N13 86°; C2 on C3 axial; C4 on C3 equatorial; C6 on C7 axial; C8 on C7 equatorial; C17 on C18 equatorial; N21 on C20 axial; hydrogen bond N21-H···N1 2.10 Å", "delta_e_kcal_per_mol": 0.42}
{"conformer": "3", "shape": "H24-N1-C2-C3 -70°; N1-C2-C3-C4 67°; C8-C9-C10-C11 65°; C9-C10-C11-C12 58°; C10-C11-C12-N13 64°; C2 on C3 axial; C4 on C3 equatorial; C6 on C7 axial; C8 on C7 equatorial; C17 on C18 equatorial; N21 on C20 axial", "delta_e_kcal_per_mol": 0.57}
{"conformer": "4", "shape": "H24-N1-C2-C3 78°; N1-C2-C3-C4 73°; C8-C9-C10-C11 171°; C9-C10-C11-C12 66°; C10-C11-C12-N13 -116°; C2 on C3 axial; C4 on C3 equatorial; C6 on C7 axial; C8 on C7 equatorial; C17 on C18 equatorial; N21 on C20 axial; hydrogen bond N1-H···O22 2.28 Å", "delta_e_kcal_per_mol": 0.72}
{"conformer": "5", "shape": "H24-N1-C2-C3 -164°; N1-C2-C3-C4 -172°; C8-C9-C10-C11 -63°; C9-C10-C11-C12 -70°; C10-C11-C12-N13 132°; C2 on C3 axial; C4 on C3 equatorial; C6 on C7 axial; C8 on C7 equatorial; C17 on C18 equatorial; N21 on C20 axial; hydrogen bond N21-H···N1 2.03 Å", "delta_e_kcal_per_mol": 0.75}